Calculated enthalpies of homolysis (gas phase, 298.15 K, ±0.5 kcal/mol)

NC(=O)c1ncccc1F

bond: radicals formed | enthalpy of homolysis (kcal/mol)
- C-N: [NH2] (amino radical) + O=[C]c1ncccc1F | 102.7
- C-C: N[C]=O + Fc1[c]nccc1 | 95.7
- C-F: NC(=O)c1[c]cccn1 + [F] (fluorine atom) | 122.8
- N-H: [NH]C(=O)c1ncccc1F + [H] (hydrogen atom) | 115.6
- C-H: NC(=O)c1n[c]ccc1F + [H] (hydrogen atom) | 108.9
- C-H: NC(=O)c1nc[c]cc1F + [H] (hydrogen atom) | 113.7
- C-H: NC(=O)c1ncc[c]c1F + [H] (hydrogen atom) | 115.1

NC(=O)C(Cl)CCO

- C-N: [NH2] (amino radical) + O=[C]C(Cl)CCO | 103.4
- C-C: N[C]=O + OCC[CH]Cl | 86.5
- C-Cl: NC(=O)[CH]CCO + [Cl] (chlorine atom) | 78.5
- C-C: NC(=O)[CH]Cl + [CH2]CO | 85.9
- C-C: [CH2]C(Cl)C(N)=O + [CH2]O | 89.7
- C-O: [CH2]CC(Cl)C(N)=O + [OH] (hydroxyl radical) | 96.5
- N-H: [NH]C(=O)C(Cl)CCO + [H] (hydrogen atom) | 115.6
- C-H: NC(=O)[C](Cl)CCO + [H] (hydrogen atom) | 90.5
- C-H: NC(=O)C(Cl)[CH]CO + [H] (hydrogen atom) | 100.2
- C-H: NC(=O)C(Cl)C[CH]O + [H] (hydrogen atom) | 93.4
- O-H: NC(=O)C(Cl)CC[O] + [H] (hydrogen atom) | 107.0

C#Cc1ccc(CO)[nH]1

- C-C: [C]#C + OCc1cc[c][nH]1 | 147.7
- C-C: C#Cc1cc[c][nH]1 + [CH2]O | 108.0
- C-O: C#Cc1ccc([CH2])[nH]1 + [OH] (hydroxyl radical) | 78.7
- C-H: [C]#Cc1ccc(CO)[nH]1 + [H] (hydrogen atom) | 121.2
- C-H: C#Cc1[c]cc(CO)[nH]1 + [H] (hydrogen atom) | 120.1
- C-H: C#Cc1c[c]c(CO)[nH]1 + [H] (hydrogen atom) | 119.6
- C-H: C#Cc1ccc([CH]O)[nH]1 + [H] (hydrogen atom) | 82.7
- O-H: C#Cc1ccc(C[O])[nH]1 + [H] (hydrogen atom) | 105.4
- N-H: C#CC1=CC=C(CO)[N]1 + [H] (hydrogen atom) | 89.3

FC(F)c1ccno1

- C-F: [F] (fluorine atom) + F[CH]c1ccno1 | 105.5
- C-C: F[CH]F + [c]1ccno1 | 108.9
- C-H: F[C](F)c1ccno1 + [H] (hydrogen atom) | 102.0
- C-H: FC(F)c1[c]cno1 + [H] (hydrogen atom) | 122.5
- C-H: FC(F)c1c[c]no1 + [H] (hydrogen atom) | 117.1

CC(=O)NC(C=O)NC(=O)c1ccccc1

- C-C: [CH3] (methyl radical) + O=[C]NC(C=O)NC(=O)c1ccccc1 | 90.6
- C-N: C[C]=O (acetyl radical) + [NH]C(C=O)NC(=O)c1ccccc1 | 98.7
- C-N: CC([NH])=O + O=C[CH]NC(=O)c1ccccc1 | 78.8
- C-C: CC(=O)N[CH]NC(=O)c1ccccc1 + [CH]=O (formyl radical) | 74.5
- C-N: CC(=O)N[CH]C=O + [NH]C(=O)c1ccccc1 | 77.9
- C-N: CC(=O)NC([NH])C=O + O=[C]c1ccccc1 | 99.0
- C-C: CC(=O)NC(C=O)N[C]=O + [c]1ccccc1 (phenyl radical) | 103.4
- C-H: [CH2]C(=O)NC(C=O)NC(=O)c1ccccc1 + [H] (hydrogen atom) | 98.4
- N-H: CC(=O)[N]C(C=O)NC(=O)c1ccccc1 + [H] (hydrogen atom) | 110.4
- C-H: CC(=O)N[C](C=O)NC(=O)c1ccccc1 + [H] (hydrogen atom) | 76.0
- C-H: CC(=O)NC([C]=O)NC(=O)c1ccccc1 + [H] (hydrogen atom) | 93.5
- N-H: CC(=O)NC(C=O)[N]C(=O)c1ccccc1 + [H] (hydrogen atom) | 109.3
- C-H: CC(=O)NC(C=O)NC(=O)c1[c]cccc1 + [H] (hydrogen atom) | 111.5
- C-H: CC(=O)NC(C=O)NC(=O)c1c[c]ccc1 + [H] (hydrogen atom) | 113.0
- C-H: CC(=O)NC(C=O)NC(=O)c1cc[c]cc1 + [H] (hydrogen atom) | 112.9

CN(Cc1ccc([N+](=O)[O-])cc1)[N+](=O)[O-]

- C-N: [CH3] (methyl radical) + O=[N+]([O-])[N]Cc1ccc([N+](=O)[O-])cc1 | 85.7
- C-N: C[N][N+](=O)[O-] + [CH2]c1ccc([N+](=O)[O-])cc1 | 71.2
- C-C: [CH2]N(C)[N+](=O)[O-] + O=[N+]([O-])c1cc[c]cc1 | 95.2
- C-H: [CH2]N(Cc1ccc([N+](=O)[O-])cc1)[N+](=O)[O-] + [H] (hydrogen atom) | 94.1
- C-H: CN([CH]c1ccc([N+](=O)[O-])cc1)[N+](=O)[O-] + [H] (hydrogen atom) | 85.0
- C-H: CN(Cc1[c]cc([N+](=O)[O-])cc1)[N+](=O)[O-] + [H] (hydrogen atom) | 112.9
- C-H: CN(Cc1c[c]c([N+](=O)[O-])cc1)[N+](=O)[O-] + [H] (hydrogen atom) | 115.7
- C-N: CN(Cc1cc[c]cc1)[N+](=O)[O-] + O=[N+][O-] | 72.9
- N-N: C[N]Cc1ccc([N+](=O)[O-])cc1 + O=[N+][O-] | 46.2